Geometry (calculated, isolated molecules, Å, at the energy minimum)

23
C6H11NO4S
H -1.0503 2.1506 0.0006
H 0.0033 -1.6470 -0.5504
H 3.1697 -0.3403 1.1333
O 1.9421 -1.1468 -0.3302
C 0.6001 -0.9568 0.0452
H -1.8657 0.5117 -2.1118
H 3.5521 0.0587 -0.5729
H -3.1322 0.7942 0.3621
C 0.3983 -1.2932 1.5159
C 0.2559 0.4951 -0.3437
S 1.7151 1.3982 0.3252
H -2.2561 -0.6432 -0.1402
H -0.9345 -1.7754 2.7303
N 0.1748 0.5155 -1.7993
C 2.7625 -0.0946 0.1565
O -0.8942 -1.5574 1.7898
H 0.9943 0.0596 -2.1843
O -2.6198 0.7994 -1.5839
H -0.9677 1.0201 1.3392
O 1.2711 -1.3569 2.3354
H 0.2033 1.4777 -2.1171
C -2.3053 0.4426 -0.2527
C -1.0167 1.0880 0.2530
SMILES: N[C@]1(CCO)SCO[C@H]1C(=O)O

29
C13H12N2O2
O 0.2740 -3.2391 -3.3272
C 2.7850 1.6327 4.3672
H -1.5996 -2.0045 -2.2812
H -1.4711 0.6964 -4.7723
H -2.4134 -0.7633 -4.1417
C 0.7809 2.4092 3.1865
H 0.2550 0.3224 -3.0737
H 2.2624 -0.6406 3.0742
C -0.6812 -1.4365 -2.1270
N -0.6174 -0.9683 -0.7567
C 1.5621 0.1496 2.8458
H -2.3752 1.3974 0.8792
H 1.0844 -3.7539 -3.4332
H -2.4749 -0.0737 -0.9314
C 0.5176 -0.0754 1.9614
C -0.6094 -0.3282 -3.1482
C 0.4958 -2.3675 -2.3346
H 0.3292 -0.8165 -0.4398
O 1.5231 -2.3081 -1.7122
C -0.4050 0.9368 1.6584
C -0.2575 2.1742 2.3043
N 3.6574 1.8288 5.1041
C -1.5749 -0.0731 -0.3297
C 1.7048 1.3954 3.4562
C -1.5166 0.7578 0.7299
H 0.3952 -1.0643 1.5438
C -1.5471 -0.1191 -4.0683
H 0.8862 3.3700 3.6688
H -0.9698 2.9614 2.0974
SMILES: C=C[C@H](N/C=C\c1ccc(C#N)cc1)C(=O)O

38
C9H16ClN5O6S
H -3.1053 -1.5623 -0.0310
O -1.2453 1.0186 -1.0212
H 2.9177 2.9632 2.3870
H 0.3843 2.2959 4.0163
C 1.7892 0.5449 0.1635
C 1.3856 1.4639 2.3173
C 0.8351 -2.7782 0.5637
C -2.4752 -1.5211 -2.0418
O -4.3464 -0.3608 -3.0532
C 0.3060 2.3233 2.9306
C -0.2439 -1.0411 0.1917
O -2.0987 0.4122 1.2340
H 2.5316 1.8311 -1.3757
H -1.7997 -0.8585 -2.5792
H 0.8295 1.2855 -1.6178
C 1.8240 1.0149 -1.2850
H 2.9143 1.8568 3.7671
O 1.1920 1.5525 0.8854
S -1.6281 0.0471 -0.0567
O 1.4681 -0.8313 -2.6387
Cl 1.1999 -4.4110 0.8358
H 1.2406 0.4199 2.6124
N -0.4265 -2.3397 0.3555
H -0.6778 1.9681 2.6356
C 2.7801 1.9257 2.6886
N 1.7727 -1.8511 0.5477
N 1.0596 -0.7237 0.3059
H 0.4234 3.3549 2.6005
H 2.7948 0.2907 0.5031
H -4.4839 -2.2603 -2.2340
O 3.5205 -0.2233 -2.2647
H -4.3785 0.1178 -2.2204
N 2.3128 -0.0980 -2.1447
H 3.5556 1.3191 2.2226
C -3.7862 -1.6269 -2.7930
H -3.6078 -2.0977 -3.7577
H -2.0027 -2.4977 -1.9275
N -2.7314 -0.9233 -0.7217
SMILES: CC(C)O[C@H](C[N+](=O)[O-])n1nc(Cl)nc1S(=O)(=O)NCCO